Proton affinities, computed (gas phase, 298.15 K, machine-learned potential, ±2 kJ/mol):

CC(=O)c1cnc(CO)nc1:

ion formed: atom; proton affinity (kJ/mol)
CC(=O)c1cnc(CO)[nH+]c1: N; 912.6
CC(=[OH+])c1cnc(CO)nc1: O; 808.4

CC(=O)c1cnc(Cl)nc1:

CC(=O)c1cnc(Cl)[nH+]c1: N; 863.0
CC(=[OH+])c1cnc(Cl)nc1: O; 803.8

CC(=O)c1cnc(N(C)C)nc1:

CC(=O)c1cnc(N(C)C)[nH+]c1: N; 931.5
CC(=[OH+])c1cnc(N(C)C)nc1: O; 896.6
CC(=O)c1cnc([NH+](C)C)nc1: N; 896.3

CC(=O)c1cnc(N)nc1:

CC(=O)c1cnc(N)[nH+]c1: N; 901.6
CC(=O)c1cnc([NH3+])nc1: N; 832.8

CC(=O)c1cnc(O)nc1:

CC(=O)c1cnc(O)[nH+]c1: N; 886.5
CC(=[OH+])c1cnc(O)nc1: O; 832.0
CC(=O)c1cnc([OH2+])nc1: O; 716.5

CC(=O)c1ncc(-c2ccccc2)cn1:

CC(=O)c1ncc(-c2ccccc2)c[nH+]1: N; 935.4
CC(=[OH+])c1ncc(-c2ccccc2)cn1: O; 893.1

CC(=O)c1ncc(C#N)cn1:

CC(=O)c1ncc(C#N)c[nH+]1: N; 863.5
CC(=[OH+])c1ncc(C#N)cn1: O; 832.0
CC(=O)c1ncc(C#[NH+])cn1: N; 758.0

CC(=O)c1ncc(C(C)(C)C)cn1:

CC(=O)c1ncc(C(C)(C)C)c[nH+]1: N; 941.3
CC(=[OH+])c1ncc(C(C)(C)C)cn1: O; 893.5

CC(=O)c1ncc(C(C)C)cn1:

CC(=O)c1ncc(C(C)C)c[nH+]1: N; 936.1
CC(=[OH+])c1ncc(C(C)C)cn1: O; 890.5

CC(=O)c1ncc(CO)cn1:

CC(=O)c1ncc(CO)c[nH+]1: N; 936.3
CC(=[OH+])c1ncc(CO)cn1: O; 888.3
CC(=O)c1ncc(C[OH2+])cn1: O; 744.9

CC(=O)c1ncc(Cc2ccccc2)cn1:

CC(=O)c1ncc(Cc2ccccc2)c[nH+]1: N; 942.6
CC(=[OH+])c1ncc(Cc2ccccc2)cn1: O; 893.3

CC(=O)c1ncc(Cl)cn1:

CC(=O)c1ncc(Cl)c[nH+]1: N; 893.9
CC(=[OH+])c1ncc(Cl)cn1: O; 860.7